Calculated bonds broken and formed (isolated molecules, 298.15 K, bond dissociation enthalpies in kJ/mol, machine-learned potential, ±2 kJ/mol):

CC(=O)c1cscc1C(C)=O + C → CC + CC(=O)c1cscc1C=O
Broken: C-C in CC(=O)c1cscc1C(C)=O 350.5, C-H in C 438.0
Formed: C-C in CC 376.5, C-H in CC(=O)c1cscc1C=O 382.3
ΔH = 788.5 - 758.8 = 29.7 kJ/mol

CC(=O)c1cscc1C(F)(F)F + N → CC(N)=O + FC(F)(F)c1ccsc1
Broken: C-C in CC(=O)c1cscc1C(F)(F)F 412.3, N-H in N 448.6
Formed: C-N in CC(N)=O 410.2, C-H in FC(F)(F)c1ccsc1 489.0
ΔH = 860.9 - 899.2 = -38.3 kJ/mol

CC(=O)c1cscc1N + CCl → Cc1cscc1N + CC(=O)Cl
Broken: C-C in CC(=O)c1cscc1N 438.2, C-Cl in CCl 349.7
Formed: C-C in Cc1cscc1N 446.8, C-Cl in CC(=O)Cl 352.4
ΔH = 787.9 - 799.2 = -11.3 kJ/mol